**Geometry and vibrations, computed (gas phase, Å, at the energy minimum)**

CO[C@@]1(C(=O)O)C[C@@H](O)C[C@H](C#CF)c2cnncc21, C13H13FN2O4:

Frequencies (harmonic, cm-1): 36, 61, 65, 81, 93, 122, 130, 163, 171, 187, 206, 214, 249, 282, 296, 311, 331, 343, 363, 385, 387, 422, 432, 470, 489, 506, 523, 542, 593, 614, 633, 664, 719, 748, 760, 795, 814, 858, 866, 890, 924, 951, 970, 996, 1022, 1023, 1050, 1081, 1122, 1125, 1154, 1169, 1177, 1183, 1197, 1224, 1233, 1252, 1271, 1289, 1296, 1330, 1343, 1347, 1354, 1373, 1386, 1400, 1410, 1457, 1468, 1480, 1485, 1497, 1502, 1518, 1587, 1609, 1826, 2403, 3038, 3040, 3046, 3054, 3060, 3109, 3114, 3129, 3165, 3203, 3209, 3759, 3775
Zero-point energy: 663.9 kJ/mol
Entropy at 298.15 K (vibrations below 60 cm^-1 counted as 60): 568.6 J/(mol K)
Rotational constants (GHz): 0.519, 0.270, 0.212

33
C13H13FN2O4
C 2.1469 1.4374 -0.5761
O 0.8734 1.6370 0.0374
C 0.4832 0.6980 1.0231
C 1.2910 0.9693 2.3056
O 2.2300 1.7098 2.3883
O 0.7853 0.3022 3.3605
C -0.9829 1.0104 1.3825
C -1.9719 1.1871 0.2344
O -1.7074 2.3569 -0.5203
C -2.1483 -0.0160 -0.6836
C -0.8785 -0.4082 -1.4601
C -1.2396 -1.0929 -2.7063
C -1.5787 -1.6175 -3.7285
F -1.9275 -2.1818 -4.8224
C 0.0663 -1.2284 -0.6056
C 0.3665 -2.5537 -0.9336
N 1.1933 -3.3432 -0.2546
N 1.8132 -2.8574 0.8142
C 1.5645 -1.6052 1.1855
C 0.6852 -0.7330 0.5379
H 2.9351 1.3718 0.1690
H 2.3099 2.3112 -1.1986
H 2.1432 0.5421 -1.1996
H 1.3276 0.5427 4.1235
H -0.9895 1.9440 1.9488
H -1.3351 0.2242 2.0491
H -2.9417 1.3582 0.7069
H -0.7503 2.4470 -0.5741
H -2.5112 -0.8773 -0.1182
H -2.9166 0.2528 -1.4068
H -0.3675 0.5170 -1.7364
H -0.0839 -3.0093 -1.8034
H 2.1159 -1.2951 2.0615

CO[C@@]1(C(=O)O)CCC[C@@H]1C[C@@]1(C(N)=O)C[C@H]2[C@H](C)C[C@H]21, C16H25NO4:

Frequencies (harmonic, cm-1): 31, 51, 67, 78, 89, 109, 133, 138, 144, 172, 177, 180, 203, 204, 244, 247, 262, 270, 286, 303, 312, 350, 370, 389, 417, 435, 456, 468, 499, 565, 575, 594, 613, 668, 681, 731, 734, 743, 771, 784, 796, 808, 832, 838, 841, 869, 886, 924, 931, 940, 968, 986, 997, 1016, 1021, 1034, 1046, 1055, 1072, 1100, 1103, 1106, 1116, 1142, 1153, 1158, 1168, 1182, 1188, 1206, 1209, 1221, 1232, 1239, 1252, 1256, 1264, 1266, 1278, 1279, 1284, 1296, 1314, 1324, 1331, 1341, 1350, 1362, 1374, 1391, 1408, 1414, 1422, 1479, 1480, 1486, 1487, 1495, 1502, 1504, 1505, 1510, 1515, 1516, 1625, 1717, 1800, 3007, 3019, 3024, 3042, 3051, 3052, 3053, 3059, 3067, 3070, 3079, 3086, 3090, 3093, 3098, 3098, 3109, 3124, 3124, 3126, 3138, 3139, 3407, 3611, 3752
Zero-point energy: 1048.4 kJ/mol
Entropy at 298.15 K (vibrations below 60 cm^-1 counted as 60): 612.5 J/(mol K)
Rotational constants (GHz): 0.537, 0.232, 0.197

46
C16H25NO4
C -0.9806 0.1728 -3.5846
O -0.5839 0.0133 -2.2335
C -0.1396 -1.2909 -1.9155
C -1.2702 -2.3287 -2.0771
O -1.0461 -3.4438 -2.4771
O -2.5015 -1.9535 -1.7502
C 1.0923 -1.7585 -2.7004
C 1.8056 -2.7654 -1.7738
C 1.1563 -2.5915 -0.3844
C 0.3953 -1.2708 -0.4739
C -0.5790 -1.0131 0.6727
C -0.8720 0.4603 0.9304
C -1.9675 1.0037 0.0280
N -1.9734 2.3323 -0.2023
O -2.8830 0.3005 -0.3881
C -1.2874 0.8457 2.3951
C -0.2572 1.9989 2.4055
C 1.0550 1.6802 3.1402
C 1.9017 2.9095 3.4026
C 1.5301 0.8782 1.8992
C 0.3350 1.4203 1.0706
H -0.1340 0.0491 -4.2620
H -1.3697 1.1829 -3.6770
H -1.7657 -0.5365 -3.8565
H -2.5373 -1.0648 -1.3317
H 1.7129 -0.8771 -2.8705
H 0.8330 -2.1962 -3.6604
H 1.6731 -3.7805 -2.1365
H 2.8743 -2.5595 -1.7364
H 1.8844 -2.5751 0.4263
H 0.4585 -3.4060 -0.1851
H 1.1319 -0.4585 -0.4836
H -0.1275 -1.4183 1.5809
H -1.5142 -1.5591 0.5394
H -1.2269 2.9305 0.0915
H -2.7249 2.7059 -0.7524
H -1.0520 0.0563 3.1090
H -2.3299 1.1305 2.5191
H -0.6622 3.0049 2.5060
H 0.9320 1.0979 4.0549
H 2.0000 3.5059 2.4931
H 1.4544 3.5403 4.1711
H 2.9043 2.6315 3.7279
H 1.5379 -0.2026 2.0238
H 2.5056 1.1854 1.5251
H 0.6122 2.0135 0.2007

CO[C@@]1(C(=O)O)CCC[C@@H]1C[C@]1(C(N)=O)C[C@@H]2[C@H](C)C[C@@H]21, C16H25NO4:

Frequencies (harmonic, cm-1): 24, 37, 54, 65, 69, 80, 102, 126, 135, 139, 161, 165, 197, 200, 219, 235, 254, 286, 305, 338, 355, 378, 393, 420, 432, 436, 480, 485, 507, 551, 567, 580, 605, 619, 650, 671, 712, 724, 731, 772, 777, 779, 796, 837, 860, 865, 877, 907, 929, 938, 959, 980, 980, 1007, 1022, 1037, 1053, 1063, 1083, 1097, 1114, 1123, 1135, 1139, 1144, 1148, 1165, 1179, 1184, 1186, 1207, 1212, 1221, 1232, 1246, 1253, 1259, 1271, 1276, 1290, 1296, 1299, 1315, 1319, 1331, 1337, 1345, 1365, 1379, 1387, 1393, 1414, 1415, 1464, 1479, 1487, 1490, 1499, 1501, 1504, 1505, 1507, 1520, 1521, 1646, 1742, 1814, 3028, 3028, 3029, 3034, 3044, 3058, 3060, 3062, 3065, 3074, 3076, 3100, 3101, 3103, 3104, 3106, 3115, 3120, 3128, 3131, 3141, 3148, 3568, 3695, 3759
Zero-point energy: 1048.2 kJ/mol
Entropy at 298.15 K (vibrations below 60 cm^-1 counted as 60): 626.2 J/(mol K)
Rotational constants (GHz): 0.494, 0.209, 0.187

46
C16H25NO4
C -0.1967 -4.0802 1.8578
O -0.3693 -2.9003 1.0890
C 0.8250 -2.2807 0.6706
C 1.5634 -1.7300 1.8884
O 1.0899 -1.5773 2.9818
O 2.8379 -1.3886 1.5979
C 1.7189 -3.1478 -0.2302
C 2.3894 -2.1823 -1.2309
C 1.6568 -0.8290 -1.0956
C 0.4117 -1.1266 -0.2621
C -0.2294 0.0515 0.4687
C -1.2164 0.8314 -0.3805
C -2.3945 -0.0069 -0.8665
N -2.7910 -1.0341 -0.0593
O -3.0166 0.2844 -1.8739
C -0.6681 1.6954 -1.5496
C -1.5818 2.8744 -1.1309
C -0.9034 4.0227 -0.3600
C 0.3811 4.6380 -0.8693
C -0.8566 3.1147 0.8966
C -1.8415 2.1267 0.2150
H -1.1932 -4.4384 2.0975
H 0.3405 -3.8748 2.7833
H 0.3291 -4.8467 1.2855
H 3.2049 -1.0171 2.4108
H 2.4419 -3.7407 0.3262
H 1.0493 -3.8335 -0.7503
H 2.3088 -2.5772 -2.2418
H 3.4476 -2.0679 -1.0109
H 2.2871 -0.1067 -0.5772
H 1.3938 -0.4002 -2.0607
H -0.3301 -1.5990 -0.9133
H 0.5603 0.7249 0.8095
H -0.7271 -0.3031 1.3757
H -3.5323 -1.6016 -0.4317
H -2.1487 -1.4834 0.5714
H 0.3951 1.9068 -1.4354
H -0.8582 1.2932 -2.5407
H -2.3759 3.1062 -1.8335
H -1.6466 4.8067 -0.2011
H 0.7716 5.3644 -0.1556
H 0.2224 5.1518 -1.8181
H 1.1513 3.8813 -1.0226
H -1.2103 3.5629 1.8226
H 0.1328 2.6950 1.0786
H -2.8234 2.0419 0.6749

CO[C@@]1(C(=O)O)CCC[C@@H]1C[C@]1(C(N)=O)C[C@@H]2[C@H]1C[C@@H]2C, C16H25NO4:

Frequencies (harmonic, cm-1): 29, 42, 55, 59, 70, 77, 90, 114, 121, 140, 155, 185, 194, 206, 218, 229, 247, 259, 279, 291, 322, 352, 387, 398, 412, 437, 447, 469, 503, 512, 589, 606, 610, 640, 648, 699, 732, 741, 752, 774, 779, 789, 801, 848, 851, 863, 882, 910, 932, 941, 958, 971, 993, 1008, 1033, 1042, 1049, 1070, 1088, 1092, 1106, 1112, 1133, 1140, 1142, 1148, 1172, 1179, 1186, 1193, 1205, 1213, 1227, 1232, 1241, 1255, 1263, 1271, 1283, 1293, 1297, 1305, 1318, 1333, 1338, 1344, 1355, 1375, 1380, 1393, 1409, 1416, 1427, 1475, 1482, 1483, 1489, 1492, 1496, 1500, 1507, 1513, 1516, 1530, 1619, 1739, 1829, 3020, 3027, 3030, 3033, 3047, 3054, 3057, 3061, 3063, 3072, 3074, 3102, 3105, 3106, 3106, 3106, 3113, 3117, 3126, 3134, 3135, 3148, 3608, 3652, 3754
Zero-point energy: 1047.9 kJ/mol
Entropy at 298.15 K (vibrations below 60 cm^-1 counted as 60): 633.4 J/(mol K)
Rotational constants (GHz): 0.543, 0.198, 0.186

46
C16H25NO4
C -0.3920 2.3477 -2.9735
O -0.2137 1.0192 -3.4461
C 0.7774 0.2200 -2.8104
C 0.4716 -1.2156 -3.2513
O 1.2286 -2.1282 -3.0520
O -0.7079 -1.3904 -3.8522
C 2.2182 0.5863 -3.1839
C 3.0939 0.0573 -2.0329
C 2.1293 -0.3004 -0.8789
C 0.7778 0.3017 -1.2698
C -0.4695 -0.2980 -0.6353
C -0.6696 0.0359 0.8445
C -0.6582 1.5420 0.9946
N 0.3069 2.0802 1.7813
O -1.4746 2.2385 0.4128
C 0.1629 -0.8742 1.7970
C -1.0858 -1.7607 2.0425
C -1.9505 -0.6474 1.3659
C -2.4102 -0.2106 2.7804
C -1.8287 -1.5212 3.3719
C -1.0698 -1.4704 4.6792
H 0.5570 2.8845 -2.9322
H -0.8687 2.3691 -1.9933
H -1.0358 2.8349 -3.6993
H -1.0997 -0.5050 -3.9317
H 2.4966 0.1789 -4.1531
H 2.2794 1.6729 -3.2494
H 3.6446 -0.8258 -2.3446
H 3.8197 0.8091 -1.7269
H 2.4752 0.0837 0.0803
H 2.0391 -1.3823 -0.7969
H 0.8117 1.3717 -1.0411
H -0.4591 -1.3863 -0.7505
H -1.3482 0.0771 -1.1673
H 0.9866 1.5141 2.2488
H 0.3363 3.0785 1.8812
H 0.5101 -0.3878 2.7089
H 1.0080 -1.3732 1.3305
H -1.0164 -2.7766 1.6627
H -2.7349 -0.8478 0.6405
H -3.4799 -0.0642 2.9057
H -1.8997 0.6861 3.1368
H -2.6294 -2.2596 3.4428
H -0.6131 -2.4334 4.9098
H -0.2785 -0.7203 4.6531
H -1.7369 -1.2097 5.5012